# Conformers of CO/C(CO)=N\CSC (computed, isolated molecules, atoms numbered as in the SMILES, hydrogens last, machine-learned potential, ±0.1 kcal/mol)

| conformer | shape | relative energy (kcal/mol) |
| --- | --- | --- |
| 1 | C1-O2-C3-C4 -4°; O2-C3-C4-O5 -179°; C3-C4-O5-H15 1°; C3-N6-C7-S8 -83°; N6-C7-S8-C9 -67°; hydrogen bond O5-H···N6 1.96 Å | 0.00 |
| 2 | C1-O2-C3-C4 -2°; O2-C3-C4-O5 179°; C3-C4-O5-H15 1°; C3-N6-C7-S8 84°; N6-C7-S8-C9 66°; hydrogen bond O5-H···N6 1.96 Å | 0.01 |
| 3 | C1-O2-C3-C4 -4°; O2-C3-C4-O5 -180°; C3-C4-O5-H15 0°; C3-N6-C7-S8 90°; N6-C7-S8-C9 64°; hydrogen bond O5-H···N6 1.96 Å | 0.08 |
| 4 | C1-O2-C3-C4 -1°; O2-C3-C4-O5 179°; C3-C4-O5-H15 3°; C3-N6-C7-S8 172°; N6-C7-S8-C9 65°; hydrogen bond O5-H···N6 1.97 Å | 0.98 |
| 5 | C1-O2-C3-C4 0°; O2-C3-C4-O5 180°; C3-C4-O5-H15 1°; C3-N6-C7-S8 91°; N6-C7-S8-C9 179°; hydrogen bond O5-H···N6 1.96 Å | 2.26 |